Computed enthalpies of isomers (isolated molecules, 298.15 K, ±1.1 kJ/mol)

C10H21NO

isomer: relative enthalpy (kJ/mol)
N[C@@H]1CCCC[C@@H](CCO)CC1: 0.0
N[C@@H]1CCCC[C@H](CCO)CC1: 2.7

C12H12Cl2N2O5

Cc1cc(Cl)nc(Cl)c1NC(=O)[C@@]1(O)OCC[C@H]1C(=O)O: 0.0
Cc1cc(Cl)nc(Cl)c1NC(=O)[C@@]1(O)OCC[C@@H]1C(=O)O: 4.4